# Conformers, computed (gas phase, atoms numbered as in the SMILES, hydrogens last, ±0.1 kcal/mol)

## NC[C@@]1(C(=O)[C@H](F)c2cc3c[nH]cc3cc2/C=N/O)C[C@@H](F)CS1

conformer,shape,energy above the lowest (kcal/mol)
1,H25-N1-C2-C3 86°; N1-C2-C3-C4 -64°; C2-C3-C4-O5 128°; C3-C4-C6-F7 -153°; C4-C6-C8-C9 55°,0.00
2,H25-N1-C2-C3 -65°; N1-C2-C3-C4 -69°; C2-C3-C4-O5 28°; C3-C4-C6-F7 -77°; C4-C6-C8-C9 112°; hydrogen bond N1-H···O5 2.21 Å,0.73
3,H25-N1-C2-C3 169°; N1-C2-C3-C4 -47°; C2-C3-C4-O5 124°; C3-C4-C6-F7 -11°; C4-C6-C8-C9 91°,1.35
4,H25-N1-C2-C3 61°; N1-C2-C3-C4 66°; C2-C3-C4-O5 2°; C3-C4-C6-F7 -15°; C4-C6-C8-C9 95°,2.15
5,H25-N1-C2-C3 59°; N1-C2-C3-C4 -63°; C2-C3-C4-O5 -8°; C3-C4-C6-F7 2°; C4-C6-C8-C9 94°,2.93

## NCC1(C(=O)Cc2cccnc2NC(=O)c2ncsn2)CCC1

conformer,shape,energy above the lowest (kcal/mol)
1,H24-N1-C2-C3 -66°; N1-C2-C3-C4 -62°; C2-C3-C4-O5 93°; C3-C4-C6-C7 163°; C4-C6-C7-C8 112°,0.00
2,H24-N1-C2-C3 -151°; N1-C2-C3-C4 -63°; C2-C3-C4-O5 128°; C3-C4-C6-C7 -173°; C4-C6-C7-C8 119°; hydrogen bond N1-H···O15 2.17 Å,0.82
3,H24-N1-C2-C3 171°; N1-C2-C3-C4 49°; C2-C3-C4-O5 -118°; C3-C4-C6-C7 171°; C4-C6-C7-C8 69°,1.40
4,H24-N1-C2-C3 -75°; N1-C2-C3-C4 -64°; C2-C3-C4-O5 -79°; C3-C4-C6-C7 171°; C4-C6-C7-C8 130°,1.67
5,H24-N1-C2-C3 -73°; N1-C2-C3-C4 -64°; C2-C3-C4-O5 -79°; C3-C4-C6-C7 170°; C4-C6-C7-C8 130°,2.10

## NC[C@@]1(C(=O)NC2CCCCC2)CCCC[C@@H]1C(=O)O

conformer,shape,energy above the lowest (kcal/mol)
1,H21-N1-C2-C3 -42°; N1-C2-C3-C4 64°; C2-C3-C4-O5 -76°; C3-C4-N6-C7 178°; C4-N6-C7-C8 81°; C2 on C3 axial; C4 on C3 equatorial; C18 on C17 axial; N6 on C7 axial; hydrogen bond N1-H···O5 2.24 Å,0.00
2,H21-N1-C2-C3 -75°; N1-C2-C3-C4 69°; C2-C3-C4-O5 -4°; C3-C4-N6-C7 -179°; C4-N6-C7-C8 81°; C2 on C3 axial; C4 on C3 equatorial; C18 on C17 axial; N6 on C7 axial; hydrogen bond N1-H···O5 2.20 Å; hydrogen bond N6-H···O19 2.00 Å,0.44
3,H21-N1-C2-C3 -176°; N1-C2-C3-C4 71°; C2-C3-C4-O5 -75°; C3-C4-N6-C7 179°; C4-N6-C7-C8 66°; C2 on C3 axial; C4 on C3 equatorial; C18 on C17 axial; N6 on C7 equatorial; hydrogen bond N1-H···O5 2.22 Å,3.09
4,H21-N1-C2-C3 171°; N1-C2-C3-C4 73°; C2-C3-C4-O5 -20°; C3-C4-N6-C7 171°; C4-N6-C7-C8 -76°; hydrogen bond N1-H···O5 2.17 Å; hydrogen bond N6-H···O19 2.10 Å,5.94
5,H21-N1-C2-C3 76°; N1-C2-C3-C4 63°; C2-C3-C4-O5 -77°; C3-C4-N6-C7 178°; C4-N6-C7-C8 -161°; hydrogen bond N1-H···O5 2.26 Å,5.97